Heats of reaction (computed, gas phase, 298.15 K, ±0.02 eV)

{"reaction": "N#CCNCC#N + methane, C -> hydrogen cyanide, C#N + CCNCC#N", "type": "exchange of groups with methane", "reaction_enthalpy_ev": 0.226, "delta_g_ev": 0.204}
{"reaction": "N#CCNCC#N + chlorine, ClCl -> N#CCNC(Cl)C#N + hydrogen chloride, Cl", "type": "chlorination of a saturated carbon", "reaction_enthalpy_ev": -1.158, "delta_g_ev": -1.135}